Calculated torsional profiles (gas phase, the rest relaxed at each angle, atoms numbered as in the SMILES, hydrogens last, ±0.004 eV)

CC#C/C(O)=C/C(C)=O

C4-C6-C7-C8 angle (degrees): relative energy (eV)
-165: 0.020
-150: 0.092
-135: 0.210
-120: 0.369
-105: 0.550
-90: 0.700
-75: 0.719
-60: 0.672
-45: 0.600
-30: 0.537
-15: 0.501
0: 0.490
15: 0.501
30: 0.537
45: 0.600
60: 0.672
75: 0.719
90: 0.700
105: 0.550
120: 0.369
135: 0.210
150: 0.092
165: 0.020
180: 0.000

CCS(C)(=O)=O

C1-C2-S3-C4 angle (degrees): relative energy (eV)
-165: 0.017
-150: 0.059
-135: 0.106
-120: 0.124
-105: 0.098
-90: 0.049
-75: 0.013
-60: 0.009
-45: 0.039
-30: 0.096
-15: 0.155
0: 0.181
15: 0.155
30: 0.096
45: 0.039
60: 0.009
75: 0.013
90: 0.049
105: 0.098
120: 0.124
135: 0.106
150: 0.059
165: 0.017
180: 0.000

Nc1ccc(-c2ccn[nH]2)cc1

C4-C5-C6-C7 angle (degrees): relative energy (eV)
-165: 0.008
-150: 0.000
-135: 0.011
-120: 0.039
-105: 0.071
-90: 0.086
-75: 0.071
-60: 0.039
-45: 0.011
-30: 0.000
-15: 0.008
0: 0.019
15: 0.008
30: 0.000
45: 0.011
60: 0.039
75: 0.071
90: 0.086
105: 0.071
120: 0.039
135: 0.011
150: 0.000
165: 0.008
180: 0.019

C=C(C)c1ccc(Cl)o1

C1-C2-C4-C5 angle (degrees): relative energy (eV)
-165: 0.014
-150: 0.055
-135: 0.119
-120: 0.196
-105: 0.256
-90: 0.245
-75: 0.199
-60: 0.147
-45: 0.104
-30: 0.079
-15: 0.071
0: 0.071
15: 0.071
30: 0.079
45: 0.104
60: 0.147
75: 0.199
90: 0.245
105: 0.256
120: 0.196
135: 0.119
150: 0.055
165: 0.014
180: 0.000

[SiH3]OCc1ccccc1

O2-C3-C4-C5 angle (degrees): relative energy (eV)
-165: 0.002
-150: 0.007
-135: 0.014
-120: 0.019
-105: 0.021
-90: 0.022
-75: 0.022
-60: 0.019
-45: 0.013
-30: 0.006
-15: 0.002
0: 0.000
15: 0.002
30: 0.006
45: 0.013
60: 0.019
75: 0.022
90: 0.022
105: 0.021
120: 0.019
135: 0.014
150: 0.007
165: 0.002
180: 0.000